Calculated electron affinities of radicals (gas phase, 298.15 K, machine-learned potential, ±3 kJ/mol)

| radical | anion | electron affinity (kJ/mol) |
| --- | --- | --- |
| CC(C)(C)C([C](C#N)Cc1cnn[nH]1)n1cncn1 | CC(C)(C)C([C-](C#N)Cc1cnn[nH]1)n1cncn1 | 258 |
| CC(C)(C)C(=C(c1nnns1)C(F)F)c1cccc([NH])n1 | CC(C)(C)C(=C(c1nnns1)C(F)F)c1cccc([NH-])n1 | 266 |
| CC(C)(C)C(C(C#N)CC1=CN=N[N]1)n1cncn1 | CC(C)(C)C(C(C#N)Cc1cnn[n-]1)n1cncn1 | 398 |